Enthalpies of homolysis of C=CN1CCN(F)CC1 (calculated, gas phase, 298.15 K, from a machine-learned potential, ±0.5 kcal/mol):

bond: radicals formed; enthalpy of homolysis (kcal/mol)
C-H: [CH]=CN1CCN(F)CC1 + [H]; 112.4
C-H: C=[C]N1CCN(F)CC1 + [H]; 107.5
C-H: C=CN1C[CH]N(F)CC1 + [H]; 97.3
C-N: [CH]=C + FN1CC[N]CC1; 96.6
C-H: C=CN1[CH]CN(F)CC1 + [H]; 92.2
F-N: C=CN1CC[N]CC1 + [F]; 72.1